# Reaction energies (computed, isolated molecules, 298.15 K, from a machine-learned potential, ±3 kJ/mol)

| reaction | type | reaction enthalpy (kJ/mol) |
| --- | --- | --- |
| COC1CC(N)C(=O)O1 + ClCl (chlorine) -> COC1OC(=O)C(N)C1Cl + Cl (hydrogen chloride) | chlorination of a saturated carbon | -117.4 |
| COC1CC(O)C(=O)O1 -> COC1CC(=O)C(=O)O1 + [H][H] (hydrogen) | loss of hydrogen from the alcohol | 97.1 |